**Conformers, calculated (gas phase, atoms numbered as in the SMILES, hydrogens last, ±0.1 kcal/mol)**

Nc1snc2c1[C@H](CCc1ccccc1)[C@@H](N)C2

conformer: shape | energy above the lowest (kcal/mol)
- 1: H19-N1-C2-S3 -19°; C6-C7-C8-C9 -53°; C7-C8-C9-C10 84°; C8-C9-C10-C11 -109°; C7-C16-N17-H32 71° | 0.00
- 2: H19-N1-C2-S3 23°; C6-C7-C8-C9 114°; C7-C8-C9-C10 -68°; C8-C9-C10-C11 -88°; C7-C16-N17-H32 71° | 0.54
- 3: H19-N1-C2-S3 -162°; C6-C7-C8-C9 -38°; C7-C8-C9-C10 -62°; C8-C9-C10-C11 -73°; C7-C16-N17-H32 72° | 1.09
- 4: H19-N1-C2-S3 157°; C6-C7-C8-C9 -53°; C7-C8-C9-C10 169°; C8-C9-C10-C11 -98°; C7-C16-N17-H32 -172° | 1.23
- 5: H19-N1-C2-S3 22°; C6-C7-C8-C9 113°; C7-C8-C9-C10 -69°; C8-C9-C10-C11 -89°; C7-C16-N17-H32 -63° | 1.38

O=C(B(O)O)[C@H]1C[C@@H]2[C@H](C[C@]2(O)S)N1

- 1: O1-C2-B3-O4 -178°; C2-B3-O4-H15 179°; C2-B3-O5-H16 0°; O1-C2-C6-C7 -118°; C10-C11-O12-H24 -85°; hydrogen bond O5-H···O1 2.28 Å; hydrogen bond N14-H···O1 2.22 Å | 0.00
- 2: O1-C2-B3-O4 2°; C2-B3-O4-H15 0°; C2-B3-O5-H16 -1°; O1-C2-C6-C7 -119°; C10-C11-O12-H24 -85°; hydrogen bond O4-H···O1 2.25 Å; hydrogen bond N14-H···O1 2.20 Å | 3.27
- 3: O1-C2-B3-O4 1°; C2-B3-O4-H15 0°; C2-B3-O5-H16 -1°; O1-C2-C6-C7 -118°; C10-C11-O12-H24 -172°; hydrogen bond O4-H···O1 2.26 Å; hydrogen bond N14-H···O1 2.21 Å | 3.70
- 4: O1-C2-B3-O4 -162°; C2-B3-O4-H15 179°; C2-B3-O5-H16 -179°; O1-C2-C6-C7 -120°; C10-C11-O12-H24 -174°; hydrogen bond N14-H···O1 2.19 Å | 7.61

O=C(B(O)O)[C@H]1C[C@@H]2[C@H](C[C@@]2(O)S)N1

- 1: O1-C2-B3-O4 2°; C2-B3-O4-H15 0°; C2-B3-O5-H16 179°; O1-C2-C6-C7 -118°; C10-C11-O12-H24 -177°; hydrogen bond O4-H···O1 2.28 Å; hydrogen bond N14-H···O1 2.22 Å | 0.00
- 2: O1-C2-B3-O4 -177°; C2-B3-O4-H15 179°; C2-B3-O5-H16 0°; O1-C2-C6-C7 -118°; C10-C11-O12-H24 80°; hydrogen bond O5-H···O1 2.28 Å; hydrogen bond N14-H···O1 2.22 Å | 0.09
- 3: O1-C2-B3-O4 -180°; C2-B3-O4-H15 179°; C2-B3-O5-H16 0°; O1-C2-C6-C7 99°; C10-C11-O12-H24 80°; hydrogen bond O5-H···O1 2.19 Å | 2.89
- 4: O1-C2-B3-O4 0°; C2-B3-O4-H15 0°; C2-B3-O5-H16 -2°; O1-C2-C6-C7 -119°; C10-C11-O12-H24 76°; hydrogen bond O4-H···O1 2.25 Å; hydrogen bond N14-H···O1 2.20 Å | 4.77
- 5: O1-C2-B3-O4 -179°; C2-B3-O4-H15 -1°; C2-B3-O5-H16 0°; O1-C2-C6-C7 -119°; C10-C11-O12-H24 170°; hydrogen bond O5-H···O1 2.25 Å; hydrogen bond N14-H···O1 2.20 Å | 5.26

O=C(B(O)O)c1c[nH]nc1O

- 1: O1-C2-B3-O4 -180°; C2-B3-O4-H12 -180°; C2-B3-O5-H13 0°; O1-C2-C6-C7 -180°; N9-C10-O11-H16 0°; hydrogen bond O5-H···O1 2.15 Å | 0.00
- 2: O1-C2-B3-O4 -9°; C2-B3-O4-H12 1°; C2-B3-O5-H13 -177°; O1-C2-C6-C7 -13°; N9-C10-O11-H16 0°; hydrogen bond O4-H···O1 2.14 Å | 2.63
- 3: O1-C2-B3-O4 -179°; C2-B3-O4-H12 180°; C2-B3-O5-H13 -180°; O1-C2-C6-C7 -180°; N9-C10-O11-H16 180°; hydrogen bond O11-H···O1 1.87 Å | 2.84
- 4: O1-C2-B3-O4 -161°; C2-B3-O4-H12 179°; C2-B3-O5-H13 -179°; O1-C2-C6-C7 -4°; N9-C10-O11-H16 174°; hydrogen bond O11-H···O4 1.78 Å | 7.79